# Calculated bond dissociation enthalpies of CN(C)CC(=O)N=Cc1ccc(N)cc1 (gas phase, 298.15 K, machine-learned potential, ±3 kJ/mol)

bond,radicals formed,bond dissociation enthalpy (kJ/mol)
C-H,CN(C)CC(=O)N=Cc1[c]cc(N)cc1 + [H] (hydrogen atom),474.1
C-H,CN(C)CC(=O)N=Cc1c[c]c(N)cc1 + [H] (hydrogen atom),474.0
C-C,[CH]=NC(=O)CN(C)C + Nc1cc[c]cc1,462.2
C-N,CN(C)CC(=O)N=Cc1cc[c]cc1 + [NH2] (amino radical),443.5
C-H,CN(C)CC(=O)N=[C]c1ccc(N)cc1 + [H] (hydrogen atom),416.4
C-H,[CH2]N(C)CC(=O)N=Cc1ccc(N)cc1 + [H] (hydrogen atom),390.7
N-H,CN(C)CC(=O)N=Cc1ccc([NH])cc1 + [H] (hydrogen atom),382.7
C-N,[CH3] (methyl radical) + C[N]CC(=O)N=Cc1ccc(N)cc1,332.0
C-N,CN(C)C[C]=O + [N]=Cc1ccc(N)cc1,322.6
C-H,CN(C)[CH]C(=O)N=Cc1ccc(N)cc1 + [H] (hydrogen atom),315.9
C-N,C[N]C + [CH2]C(=O)N=Cc1ccc(N)cc1,303.8
C-C,[CH2]N(C)C + Nc1ccc(C=N[C]=O)cc1,240.2